Bond lengths and angles, calculated (gas phase, atoms numbered as in the SMILES, hydrogens last)

COc1cc(OC(=O)c2ncc[nH]2)ccc1C(C)(C)C:

bond: length (Å)
- C1-O2: 1.414
- O2-C3: 1.362
- C3:C4: 1.390
- C4:C5: 1.386
- C5-O6: 1.396
- O6-C7: 1.340
- C7=O8: 1.207
- C7-C9: 1.469
- C9:N10: 1.316
- N10:C11: 1.368
- C11:C12: 1.374
- C12:N13: 1.363
- C5:C14: 1.374
- C14:C15: 1.394
- C15:C16: 1.391
- C16-C17: 1.529
- C17-C18: 1.529
- C17-C19: 1.535
- C17-C20: 1.534
- C16:C3: 1.414
- N13:C9: 1.358

angle: value (degrees)
- C1-O2-C3: 117.6
- O2-C3-C4: 121.4
- O2-C3-C16: 117.2
- C4-C3-C16: 121.4
- C3-C4-C5: 119.2
- C4-C5-O6: 120.4
- C4-C5-C14: 121.7
- O6-C5-C14: 117.9
- C5-O6-C7: 117.6
- O6-C7-O8: 125.9
- O6-C7-C9: 112.1
- O8-C7-C9: 122.0
- C7-C9-N10: 129.4
- C7-C9-N13: 118.6

CSc1[nH]c(C)c(N)c1SCOC(F)(F)F:

bond: length (Å)
- C1-S2: 1.812
- S2-C3: 1.738
- C3:N4: 1.366
- N4:C5: 1.377
- C5-C6: 1.488
- C5:C7: 1.376
- C7-N8: 1.405
- C7:C9: 1.424
- C9-S10: 1.742
- S10-C11: 1.787
- C11-O12: 1.442
- O12-C13: 1.338
- C13-F14: 1.322
- C13-F15: 1.337
- C13-F16: 1.339
- C9:C3: 1.387

angle: value (degrees)
- C1-S2-C3: 100.9
- S2-C3-N4: 121.8
- S2-C3-C9: 131.5
- N4-C3-C9: 106.7
- C3-N4-C5: 111.2
- N4-C5-C6: 122.4
- N4-C5-C7: 106.8
- C6-C5-C7: 130.8
- C5-C7-N8: 128.1
- C5-C7-C9: 107.7
- N8-C7-C9: 124.1
- C7-C9-S10: 125.3
- C7-C9-C3: 107.6
- S10-C9-C3: 127.1